**Conformers, computed (isolated molecules, atoms numbered as in the SMILES, hydrogens last, from a machine-learned potential, ±0.1 kcal/mol)**

O=C(O)[C@@H]1CC[C@@H]([N+](=O)[O-])C1

{"conformer": "1", "shape": "O1-C2-O3-H12 0°; O1-C2-C4-C5 95°; C6-C7-N8-O9 53°", "energy_above_the_lowest_kcal_per_mol": 0.00}
{"conformer": "2", "shape": "O1-C2-O3-H12 0°; O1-C2-C4-C5 92°; C6-C7-N8-O9 -111°", "energy_above_the_lowest_kcal_per_mol": 0.59}
{"conformer": "3", "shape": "O1-C2-O3-H12 0°; O1-C2-C4-C5 8°; C6-C7-N8-O9 70°", "energy_above_the_lowest_kcal_per_mol": 0.85}
{"conformer": "4", "shape": "O1-C2-O3-H12 -1°; O1-C2-C4-C5 96°; C6-C7-N8-O9 64°", "energy_above_the_lowest_kcal_per_mol": 1.32}

O=C(O)[C@@H]1CC[C@H]([N+](=O)[O-])C1

{"conformer": "1", "shape": "O1-C2-O3-H12 3°; O1-C2-C4-C5 -5°; C6-C7-N8-O9 100°", "energy_above_the_lowest_kcal_per_mol": 0.00}
{"conformer": "2", "shape": "O1-C2-O3-H12 -1°; O1-C2-C4-C5 143°; C6-C7-N8-O9 92°", "energy_above_the_lowest_kcal_per_mol": 0.36}
{"conformer": "3", "shape": "O1-C2-O3-H12 0°; O1-C2-C4-C5 128°; C6-C7-N8-O9 -81°", "energy_above_the_lowest_kcal_per_mol": 0.45}
{"conformer": "4", "shape": "O1-C2-O3-H12 -1°; O1-C2-C4-C5 100°; C6-C7-N8-O9 124°", "energy_above_the_lowest_kcal_per_mol": 1.11}

O=C(O)CSSCc1ccc(C(F)(F)F)cc1

{"conformer": "1", "shape": "O1-C2-O3-H18 -1°; O1-C2-C4-S5 112°; C2-C4-S5-S6 -50°; C4-S5-S6-C7 -87°; S5-S6-C7-C8 57°", "energy_above_the_lowest_kcal_per_mol": 0.00}
{"conformer": "2", "shape": "O1-C2-O3-H18 1°; O1-C2-C4-S5 -51°; C2-C4-S5-S6 -101°; C4-S5-S6-C7 101°; S5-S6-C7-C8 -66°", "energy_above_the_lowest_kcal_per_mol": 0.11}
{"conformer": "3", "shape": "O1-C2-O3-H18 -1°; O1-C2-C4-S5 87°; C2-C4-S5-S6 -89°; C4-S5-S6-C7 85°; S5-S6-C7-C8 48°", "energy_above_the_lowest_kcal_per_mol": 0.25}
{"conformer": "4", "shape": "O1-C2-O3-H18 -1°; O1-C2-C4-S5 10°; C2-C4-S5-S6 146°; C4-S5-S6-C7 -90°; S5-S6-C7-C8 57°", "energy_above_the_lowest_kcal_per_mol": 0.43}
{"conformer": "5", "shape": "O1-C2-O3-H18 -1°; O1-C2-C4-S5 90°; C2-C4-S5-S6 -75°; C4-S5-S6-C7 92°; S5-S6-C7-C8 -165°", "energy_above_the_lowest_kcal_per_mol": 0.85}

CN(CC=O)N=O

{"conformer": "1", "shape": "C1-N2-C3-C4 65°; N2-C3-C4-O5 -1°; C1-N2-N6-O7 2°", "energy_above_the_lowest_kcal_per_mol": 0.00}
{"conformer": "2", "shape": "C1-N2-C3-C4 87°; N2-C3-C4-O5 -140°; C1-N2-N6-O7 -178°", "energy_above_the_lowest_kcal_per_mol": 0.52}
{"conformer": "3", "shape": "C1-N2-C3-C4 -68°; N2-C3-C4-O5 138°; C1-N2-N6-O7 1°", "energy_above_the_lowest_kcal_per_mol": 0.59}

CN(C)c1ccc2ccc(C(N)=O)nc2c1

{"conformer": "1", "shape": "C1-N2-C4-C5 -22°; C9-C10-C11-N12 179°; C10-C11-N12-H27 179°", "energy_above_the_lowest_kcal_per_mol": 0.00}
{"conformer": "2", "shape": "C1-N2-C4-C5 49°; C9-C10-C11-N12 180°; C10-C11-N12-H27 0°", "energy_above_the_lowest_kcal_per_mol": 0.00}

CC(C)(C)C[SiH2]Cl

{"conformer": "1", "shape": "C1-C2-C5-Si6 61°; C2-C5-Si6-Cl7 180°", "energy_above_the_lowest_kcal_per_mol": 0.00}
{"conformer": "2", "shape": "C1-C2-C5-Si6 -59°; C2-C5-Si6-Cl7 77°", "energy_above_the_lowest_kcal_per_mol": 0.16}